One bond to hydrogen stretched or pressed, calculated positions (Å) and forces (eV/Å, ±0.009). Atoms in the order of the SMILES, hydrogens last

molecule                     bond    relaxed length (Å)  length (Å)  force on H, away from its neighbour (eV/Å)  energy above the relaxed shape (eV)
C#CCCOC(=S)CC=O              C8–H16  1.089               1.307       -4.005                                      0.535
ClCc1cc(-c2ccncc2)on1        C8–H18  1.082               0.995       3.906                                       0.156
CN(C)/C=C/C=C\C=C\N          C3–H16  1.088               1.197       -2.672                                      0.162
CC(C)(C)/C(C[SiH3])=N/O      C1–H12  1.091               0.960       6.331                                       0.363
C[C@H]1C(=O)N[C@@H]1C(=O)O   N5–H14  1.007               0.926       4.736                                       0.174
C#C[C@H]1CCC=C[C@@H]1C(N)=O  C1–H12  1.061               0.934       7.437                                       0.420

C#CCCOC(=S)CC=O

18
positions, forces
C 2.097 2.884 -2.271 -0.027 -0.023 0.018
C 1.328 2.181 -1.665 0.028 0.016 -0.010
C 0.433 1.287 -0.938 -0.033 -0.019 0.006
C 1.060 -0.094 -0.810 0.001 0.024 -0.042
O 0.127 -0.995 -0.196 -0.052 -0.050 0.035
C 0.022 -1.011 1.130 0.074 0.014 0.212
S 0.940 -0.194 2.197 0.015 0.015 -0.031
C -1.132 -1.884 1.519 0.173 -0.890 3.300
C -2.458 -1.183 1.307 0.034 -0.090 0.227
O -2.578 -0.075 0.854 0.038 0.027 -0.023
H 2.763 3.518 -2.801 0.014 0.012 -0.009
H 0.228 1.686 0.055 0.002 0.002 -0.003
H -0.519 1.201 -1.461 0.008 0.003 0.003
H 1.258 -0.523 -1.788 -0.003 0.001 0.016
H 1.974 -0.058 -0.221 0.012 -0.007 0.013
H -1.044 -2.229 2.777 -0.293 1.067 -3.849
H -1.143 -2.795 0.915 0.018 -0.077 0.155
H -3.340 -1.772 1.608 -0.008 -0.024 -0.018

ClCc1cc(-c2ccncc2)on1

20
positions, forces
Cl 1.969 4.089 1.123 0.003 -0.003 -0.003
C 2.561 2.985 -0.151 0.023 0.019 -0.007
C 1.878 1.669 -0.068 -0.017 0.001 0.003
C 0.489 1.380 -0.096 0.010 0.021 0.004
C 0.444 0.025 -0.012 -0.025 -0.019 0.002
C -0.653 -0.937 0.015 0.019 0.014 -0.013
C -0.413 -2.307 0.074 -0.032 0.055 0.001
C -1.501 -3.171 0.095 -0.471 3.708 -0.162
N -2.774 -2.770 0.060 -0.058 0.069 -0.005
C -2.989 -1.453 0.003 -0.064 0.004 0.002
C -1.978 -0.505 -0.021 0.040 0.023 0.001
O 1.696 -0.469 0.059 0.013 0.004 -0.001
N 2.601 0.582 0.028 -0.008 -0.012 0.000
H 3.630 2.858 -0.015 -0.011 0.000 -0.004
H 2.364 3.474 -1.100 0.000 -0.009 0.013
H -0.327 2.076 -0.150 0.001 0.001 -0.005
H 0.595 -2.693 0.102 0.000 0.003 0.003
H -1.355 -4.154 0.136 0.567 -3.861 0.166
H -4.025 -1.141 -0.024 0.016 -0.002 0.001
H -2.221 0.547 -0.065 -0.005 -0.013 0.002

CN(C)/C=C/C=C\C=C\N

24
positions, forces
C -2.226 -1.732 2.844 0.005 0.037 0.029
N -1.570 -1.669 1.553 -0.137 -0.063 -0.017
C -2.461 -1.403 0.449 -1.893 -1.371 0.270
C -0.347 -1.023 1.538 -0.004 0.000 -0.049
C 0.177 -0.298 0.527 -0.016 0.007 0.012
C 1.513 0.251 0.605 0.028 0.020 -0.014
C 2.135 0.980 -0.348 0.013 0.006 -0.003
C 1.595 1.341 -1.641 -0.009 -0.009 0.024
C 2.284 2.080 -2.527 0.025 0.016 -0.007
N 1.797 2.546 -3.746 -0.005 -0.006 -0.027
H -3.011 -2.485 2.815 -0.003 -0.010 -0.002
H -1.501 -2.015 3.604 0.001 0.006 0.001
H -2.674 -0.772 3.132 0.010 -0.023 -0.008
H -1.971 -1.652 -0.490 -0.069 -0.059 0.006
H -2.773 -0.350 0.410 -0.084 -0.063 0.021
H -3.436 -2.089 0.562 2.170 1.536 -0.264
H 0.235 -1.175 2.439 0.000 0.001 0.013
H -0.404 -0.120 -0.367 0.009 -0.002 0.002
H 2.057 0.059 1.523 -0.010 -0.008 -0.003
H 3.139 1.334 -0.138 -0.023 -0.012 0.000
H 0.594 1.014 -1.902 0.003 0.002 -0.004
H 3.283 2.422 -2.287 -0.013 -0.006 -0.001
H 2.492 2.640 -4.467 -0.009 -0.003 0.019
H 0.982 2.058 -4.083 0.009 0.007 0.006

CC(C)(C)/C(C[SiH3])=N/O

24
positions, forces
C 1.858 0.962 0.712 -2.648 -5.247 1.199
C 0.415 0.995 0.199 -0.034 -0.133 0.031
C -0.321 2.155 0.862 0.036 0.005 0.023
C 0.414 1.204 -1.319 0.006 0.024 0.012
C -0.252 -0.331 0.506 -0.038 0.004 0.003
C 0.273 -1.602 -0.086 -0.006 0.019 -0.005
Si -0.965 -2.406 -1.270 -0.010 -0.012 0.001
N -1.284 -0.312 1.262 0.009 0.009 -0.012
O -1.793 -1.624 1.419 0.004 -0.010 -0.002
H 1.880 0.800 1.790 -0.045 -0.094 0.006
H 2.444 0.178 0.236 -0.044 -0.111 0.022
H 2.285 1.801 0.526 2.782 5.549 -1.244
H -1.354 2.211 0.525 -0.019 0.003 -0.014
H 0.182 3.088 0.607 -0.001 0.007 0.003
H -0.330 2.048 1.946 0.000 0.000 -0.014
H 0.907 2.147 -1.559 -0.005 -0.011 -0.007
H 0.946 0.408 -1.841 0.001 -0.001 -0.005
H -0.606 1.245 -1.702 0.005 0.001 -0.003
H 0.452 -2.321 0.715 0.002 -0.007 0.007
H 1.214 -1.428 -0.601 0.005 -0.003 0.000
H -1.477 -3.680 -0.736 0.004 0.009 -0.005
H -0.275 -2.692 -2.548 -0.002 0.001 0.004
H -2.084 -1.487 -1.552 0.001 -0.002 -0.003
H -2.588 -1.471 1.934 -0.004 -0.004 0.004

C[C@H]1C(=O)N[C@@H]1C(=O)O

16
positions, forces
C 0.961 1.772 0.297 0.022 -0.006 -0.017
C -0.157 0.775 0.093 -0.044 0.035 0.064
C -0.803 0.748 -1.303 0.091 -0.034 0.090
O -1.445 1.517 -1.961 -0.023 0.017 -0.033
N -0.342 -0.527 -1.536 1.391 3.184 3.053
C 0.248 -0.699 -0.223 0.022 0.036 -0.030
C -0.432 -1.727 0.639 0.027 0.040 0.002
O -1.406 -2.360 0.336 -0.042 -0.031 -0.021
O 0.191 -1.839 1.828 0.024 0.019 -0.004
H 1.711 1.673 -0.487 -0.006 0.003 0.003
H 1.446 1.623 1.260 0.001 -0.004 0.013
H 0.567 2.785 0.263 -0.008 0.012 0.001
H -0.911 0.842 0.877 0.016 0.003 -0.014
H -0.630 -1.163 -2.144 -1.445 -3.261 -3.116
H 1.325 -0.872 -0.223 -0.017 0.002 -0.002
H -0.301 -2.494 2.338 -0.012 -0.016 0.013

C#C[C@H]1CCC=C[C@@H]1C(N)=O

22
positions, forces
C 2.095 -2.416 0.860 -2.640 6.498 -2.933
C 1.690 -1.377 0.400 0.046 -0.146 0.063
C 1.176 -0.130 -0.168 0.001 -0.007 -0.010
C 0.334 -0.399 -1.422 -0.003 -0.002 0.030
C -0.861 -1.289 -1.100 -0.005 -0.011 -0.004
C -1.544 -0.885 0.172 -0.001 0.001 0.020
C -1.019 -0.029 1.053 0.031 -0.010 -0.038
C 0.318 0.630 0.862 -0.008 -0.004 -0.022
C 0.255 2.102 0.439 0.052 0.025 0.006
N -0.983 2.632 0.285 0.007 0.025 -0.008
O 1.272 2.748 0.270 -0.047 -0.029 0.003
H 2.421 -3.213 1.221 2.592 -6.353 2.869
H 2.022 0.509 -0.423 -0.002 0.005 0.002
H -0.012 0.563 -1.806 0.002 0.008 -0.006
H 0.951 -0.857 -2.193 0.003 0.000 -0.009
H -1.576 -1.270 -1.924 0.006 -0.005 0.004
H -0.535 -2.329 -1.000 -0.005 0.007 -0.003
H -2.497 -1.350 0.396 0.002 0.003 -0.008
H -1.559 0.197 1.964 -0.023 0.010 0.027
H 0.856 0.641 1.811 0.004 0.000 0.016
H -1.796 2.047 0.292 -0.015 -0.013 0.000
H -1.050 3.580 -0.040 0.002 -0.004 0.003